Conformers, computed (gas phase, atoms numbered as in the SMILES, hydrogens last, ±0.4 kJ/mol)

CC(C)(C)CC(C)(C)C1CCCCC1

conformer: shape | energy above the lowest (kJ/mol)
- 1: C1-C2-C5-C6 -52°; C2-C5-C6-C7 76°; C5-C6-C9-C10 -57°; C6 on C9 equatorial | 0.0
- 2: C1-C2-C5-C6 -77°; C2-C5-C6-C7 53°; C5-C6-C9-C10 -178°; C6 on C9 equatorial | 1.0
- 3: C1-C2-C5-C6 -53°; C2-C5-C6-C7 -40°; C5-C6-C9-C10 74°; C6 on C9 equatorial | 1.9
- 4: C1-C2-C5-C6 -71°; C2-C5-C6-C7 176°; C5-C6-C9-C10 -92°; C6 on C9 equatorial | 13.7
- 5: C1-C2-C5-C6 -43°; C2-C5-C6-C7 178°; C5-C6-C9-C10 -46°; C6 on C9 equatorial | 14.3

CC(C)(C)CC(C)(C)[C@@H]1CN(C(=O)O)[C@@H]1OCC/C=N/O

- 1: C1-C2-C5-C6 -74°; C2-C5-C6-C7 -75°; C5-C6-C9-C10 168°; C10-N11-C12-O13 154°; N11-C12-O14-H42 -178° | 0.0
- 2: C1-C2-C5-C6 -73°; C2-C5-C6-C7 38°; C5-C6-C9-C10 45°; C10-N11-C12-O13 155°; N11-C12-O14-H42 -178° | 0.4
- 3: C1-C2-C5-C6 -50°; C2-C5-C6-C7 -49°; C5-C6-C9-C10 166°; C10-N11-C12-O13 -23°; N11-C12-O14-H42 179° | 3.0
- 4: C1-C2-C5-C6 -50°; C2-C5-C6-C7 79°; C5-C6-C9-C10 176°; C10-N11-C12-O13 153°; N11-C12-O14-H42 -178° | 3.0
- 5: C1-C2-C5-C6 74°; C2-C5-C6-C7 83°; C5-C6-C9-C10 55°; C10-N11-C12-O13 150°; N11-C12-O14-H42 -178° | 5.7

CC(C)(C)CC(C)(C)[C@@H]1CN(C(=O)O)[C@H]1OCC/C=N/O

- 1: C1-C2-C5-C6 50°; C2-C5-C6-C7 165°; C5-C6-C9-C10 -65°; C10-N11-C12-O13 -153°; N11-C12-O14-H42 178° | 0.0
- 2: C1-C2-C5-C6 -170°; C2-C5-C6-C7 83°; C5-C6-C9-C10 58°; C10-N11-C12-O13 -154°; N11-C12-O14-H42 178° | 0.6
- 3: C1-C2-C5-C6 -52°; C2-C5-C6-C7 82°; C5-C6-C9-C10 58°; C10-N11-C12-O13 -153°; N11-C12-O14-H42 178° | 1.4
- 4: C1-C2-C5-C6 168°; C2-C5-C6-C7 48°; C5-C6-C9-C10 -72°; C10-N11-C12-O13 24°; N11-C12-O14-H42 -179° | 4.4
- 5: C1-C2-C5-C6 75°; C2-C5-C6-C7 77°; C5-C6-C9-C10 175°; C10-N11-C12-O13 25°; N11-C12-O14-H42 -178° | 4.6

CC(C)(C)CC(C)(C)CC(=O)N1CCC[C@@H](S(C)(=O)=O)C1

- 1: C1-C2-C5-C6 -75°; C2-C5-C6-C7 -73°; C5-C6-C9-C10 61°; C6-C9-C10-O11 73°; C9-C10-N12-C13 -176° | 0.0
- 2: C1-C2-C5-C6 -77°; C2-C5-C6-C7 169°; C5-C6-C9-C10 172°; C6-C9-C10-O11 10°; C9-C10-N12-C13 -24° | 3.7
- 3: C1-C2-C5-C6 75°; C2-C5-C6-C7 -47°; C5-C6-C9-C10 -170°; C6-C9-C10-O11 90°; C9-C10-N12-C13 -24° | 4.1
- 4: C1-C2-C5-C6 174°; C2-C5-C6-C7 173°; C5-C6-C9-C10 -86°; C6-C9-C10-O11 -9°; C9-C10-N12-C13 172° | 16.9
- 5: C1-C2-C5-C6 -48°; C2-C5-C6-C7 -47°; C5-C6-C9-C10 -175°; C6-C9-C10-O11 -8°; C9-C10-N12-C13 12° | 17.0

CC(C)(C)CC(C)(C)c1c(F)ncnc1CSC1CCCC1

- 1: C1-C2-C5-C6 51°; C2-C5-C6-C7 170°; C5-C6-C9-C10 54°; N14-C15-C16-S17 98°; C15-C16-S17-C18 -63° | 0.0
- 2: C1-C2-C5-C6 -76°; C2-C5-C6-C7 -78°; C5-C6-C9-C10 55°; N14-C15-C16-S17 97°; C15-C16-S17-C18 -60° | 0.3
- 3: C1-C2-C5-C6 75°; C2-C5-C6-C7 -168°; C5-C6-C9-C10 113°; N14-C15-C16-S17 82°; C15-C16-S17-C18 -68° | 9.2
- 4: C1-C2-C5-C6 169°; C2-C5-C6-C7 48°; C5-C6-C9-C10 74°; N14-C15-C16-S17 -113°; C15-C16-S17-C18 80° | 13.9

CC(C)(C)CC(C)(C)c1nc[nH]c1[C@@H](Nc1nnco1)[Si](C)(C)C

- 1: C1-C2-C5-C6 -167°; C2-C5-C6-C7 73°; C5-C6-C9-N10 105°; N12-C13-C14-N15 -67°; C13-C14-N15-C16 71°; hydrogen bond N12-H···N17 2.12 Å | 0.0
- 2: C1-C2-C5-C6 -78°; C2-C5-C6-C7 -73°; C5-C6-C9-N10 -177°; N12-C13-C14-N15 -65°; C13-C14-N15-C16 73°; hydrogen bond N12-H···N17 2.09 Å | 12.0
- 3: C1-C2-C5-C6 68°; C2-C5-C6-C7 -178°; C5-C6-C9-N10 49°; N12-C13-C14-N15 -51°; C13-C14-N15-C16 -87° | 12.3
- 4: C1-C2-C5-C6 -165°; C2-C5-C6-C7 -170°; C5-C6-C9-N10 -118°; N12-C13-C14-N15 -79°; C13-C14-N15-C16 -134° | 16.3
- 5: C1-C2-C5-C6 174°; C2-C5-C6-C7 60°; C5-C6-C9-N10 -46°; N12-C13-C14-N15 -44°; C13-C14-N15-C16 -76° | 21.3